## Electron affinities of radicals (computed, isolated molecules, 298.15 K, ±0.5 kcal/mol)

radical	anion	electron affinity (kcal/mol)
NC(=O)[C]1CCCCC1C=O	NC(=O)[C-]1CCCCC1C=O	42.2
NC(=O)C1CCCC[C]1C=O	NC(=O)C1CCCC[C-]1C=O	51.4
[S]C=CC=NCl	[S-]C=CC=NCl	70.0
[NH]C(=O)C1CCCCC1C=O	[NH-]C(=O)C1CCCCC1C=O	72.8